# Calculated conformers (isolated molecules, atoms numbered as in the SMILES, hydrogens last, ±0.1 kcal/mol)

## C[C@@H](c1cc(C(=O)O)c(S)c(NN)c1C(F)(F)F)S(C)(=O)=O

conformer: shape, energy above the lowest (kcal/mol)
1: C1-C2-C3-C4 61°; C4-C5-C6-O7 178°; C5-C6-O8-H28 180°; C5-C9-S10-H29 -7°; C9-C11-N12-N13 -83°, 0.00
2: C1-C2-C3-C4 58°; C4-C5-C6-O7 162°; C5-C6-O8-H28 178°; C5-C9-S10-H29 13°; C9-C11-N12-N13 130°, 0.10
3: C1-C2-C3-C4 59°; C4-C5-C6-O7 163°; C5-C6-O8-H28 178°; C5-C9-S10-H29 14°; C9-C11-N12-N13 131°, 1.98
4: C1-C2-C3-C4 61°; C4-C5-C6-O7 158°; C5-C6-O8-H28 177°; C5-C9-S10-H29 -163°; C9-C11-N12-N13 -78°, 2.01
5: C1-C2-C3-C4 57°; C4-C5-C6-O7 -45°; C5-C6-O8-H28 -178°; C5-C9-S10-H29 50°; C9-C11-N12-N13 132°, 3.62

## C[C@@H](c1cc(C(F)(F)F)[nH]n1)[C@@H]1C[C@@H]2C[C@](S)(OCO)C[C@H]2N1

1: C1-C2-C3-C4 30°; C4-C5-C6-F7 163°; C1-C2-C12-C13 -61°; C15-C16-S17-H36 162°; C15-C16-O18-C19 157°, 0.00
2: C1-C2-C3-C4 56°; C4-C5-C6-F7 69°; C1-C2-C12-C13 -176°; C15-C16-S17-H36 -58°; C15-C16-O18-C19 174°, 0.35
3: C1-C2-C3-C4 -121°; C4-C5-C6-F7 148°; C1-C2-C12-C13 -176°; C15-C16-S17-H36 169°; C15-C16-O18-C19 65°, 0.67
4: C1-C2-C3-C4 57°; C4-C5-C6-F7 70°; C1-C2-C12-C13 -178°; C15-C16-S17-H36 -62°; C15-C16-O18-C19 -171°, 0.68
5: C1-C2-C3-C4 29°; C4-C5-C6-F7 -58°; C1-C2-C12-C13 -62°; C15-C16-S17-H36 168°; C15-C16-O18-C19 62°, 1.03

## C[C@@H](c1cc(C(F)(F)F)[nH]n1)[C@@H]1C[C@H]2C[C@](S)(OCO)C[C@@H]2N1

1: C1-C2-C3-C4 -154°; C4-C5-C6-F7 63°; C1-C2-C12-C13 -71°; C15-C16-S17-H36 -54°; C15-C16-O18-C19 -179°, 0.00
2: C1-C2-C3-C4 55°; C4-C5-C6-F7 -158°; C1-C2-C12-C13 175°; C15-C16-S17-H36 173°; C15-C16-O18-C19 68°, 1.73
3: C1-C2-C3-C4 59°; C4-C5-C6-F7 -148°; C1-C2-C12-C13 174°; C15-C16-S17-H36 -51°; C15-C16-O18-C19 -174°, 2.41
4: C1-C2-C3-C4 26°; C4-C5-C6-F7 57°; C1-C2-C12-C13 -73°; C15-C16-S17-H36 177°; C15-C16-O18-C19 85°; hydrogen bond N23-H···N11 2.27 Å, 2.48
5: C1-C2-C3-C4 29°; C4-C5-C6-F7 -34°; C1-C2-C12-C13 -72°; C15-C16-S17-H36 -47°; C15-C16-O18-C19 87°; hydrogen bond N23-H···N11 2.27 Å, 2.69

## C[C@@H](c1cc(C(F)(F)F)[nH]n1)[C@H]1C[C@@H]2C[C@](S)(OCO)C[C@@H]2N1

1: C1-C2-C3-C4 41°; C4-C5-C6-F7 149°; C1-C2-C12-C13 171°; C15-C16-S17-H36 166°; C15-C16-O18-C19 58°, 0.00
2: C1-C2-C3-C4 -119°; C4-C5-C6-F7 -58°; C1-C2-C12-C13 -179°; C15-C16-S17-H36 -55°; C15-C16-O18-C19 -174°; hydrogen bond N23-H···N11 2.24 Å, 0.01
3: C1-C2-C3-C4 62°; C4-C5-C6-F7 25°; C1-C2-C12-C13 -177°; C15-C16-S17-H36 -56°; C15-C16-O18-C19 -173°, 0.27
4: C1-C2-C3-C4 -96°; C4-C5-C6-F7 142°; C1-C2-C12-C13 59°; C15-C16-S17-H36 163°; C15-C16-O18-C19 -169°; hydrogen bond O20-H···N11 1.95 Å, 0.53
5: C1-C2-C3-C4 65°; C4-C5-C6-F7 -52°; C1-C2-C12-C13 63°; C15-C16-S17-H36 167°; C15-C16-O18-C19 66°, 0.65

## C[C@@H](c1cc(C(N)=O)cc2c1[C@@H](NN)OC[C@H]2O)[N+](=O)[O-]

1: C1-C2-C3-C4 63°; C4-C5-C6-N7 18°; C5-C6-N7-H27 172°; C11-C12-N13-N14 177°; C12-N13-N14-H32 -31°, 0.00
2: C1-C2-C3-C4 52°; C4-C5-C6-N7 159°; C5-C6-N7-H27 -21°; C11-C12-N13-N14 174°; C12-N13-N14-H32 -28°, 0.10
3: C1-C2-C3-C4 50°; C4-C5-C6-N7 161°; C5-C6-N7-H27 -21°; C11-C12-N13-N14 177°; C12-N13-N14-H32 -31°, 0.64
4: C1-C2-C3-C4 6°; C4-C5-C6-N7 163°; C5-C6-N7-H27 -173°; C11-C12-N13-N14 179°; C12-N13-N14-H32 86°, 0.97
5: C1-C2-C3-C4 67°; C4-C5-C6-N7 -15°; C5-C6-N7-H27 -174°; C11-C12-N13-N14 66°; C12-N13-N14-H32 31°, 1.23

## C[C@@H](c1cc(CO)c(C#N)c([N+](=O)[O-])n1)[C@@H](N)O

1: C1-C2-C3-C4 22°; C4-C5-C6-O7 -3°; C5-C6-O7-H26 178°; C8-C11-N12-O13 146°; C1-C2-C16-N17 170°; hydrogen bond N17-H···N15 2.24 Å, 0.00
2: C1-C2-C3-C4 -119°; C4-C5-C6-O7 114°; C5-C6-O7-H26 82°; C8-C11-N12-O13 -23°; C1-C2-C16-N17 61°, 0.36
3: C1-C2-C3-C4 -132°; C4-C5-C6-O7 -7°; C5-C6-O7-H26 -79°; C8-C11-N12-O13 34°; C1-C2-C16-N17 59°, 0.53
4: C1-C2-C3-C4 24°; C4-C5-C6-O7 -1°; C5-C6-O7-H26 178°; C8-C11-N12-O13 27°; C1-C2-C16-N17 170°; hydrogen bond N17-H···N15 2.27 Å, 0.59
5: C1-C2-C3-C4 -120°; C4-C5-C6-O7 1°; C5-C6-O7-H26 -180°; C8-C11-N12-O13 33°; C1-C2-C16-N17 -49°, 0.71